Bond lengths and angles of C#C[C@@H](NC(=O)[C@@H]1N[C@@H]1O)Oc1cc(OCC)c2c(c1)nnn2C (computed, isolated molecules, atoms numbered as in the SMILES, hydrogens last)

bond,length (Å)
C1#C2,1.203
C2-C3,1.465
C3-N4,1.442
N4-C5,1.356
C5=O6,1.228
C5-C7,1.481
C7-N8,1.483
N8-C9,1.442
C9-O10,1.369
C3-O11,1.410
O11-C12,1.377
C12:C13,1.422
C13:C14,1.375
C14-O15,1.355
O15-C16,1.425
C16-C17,1.507
C14:C18,1.408
C18:C19,1.391
C19:C20,1.410
C19:N21,1.371
N21:N22,1.297
N22:N23,1.348
N23-C24,1.445
C9-C7,1.503
C20:C12,1.372
N23:C18,1.357
C1-H25,1.062
C3-H26,1.090
N4-H27,1.006
C7-H28,1.082
N8-H29,1.018
C9-H30,1.080
O10-H31,0.969
C13-H32,1.078
C16-H33,1.092
C16-H34,1.093
C17-H35,1.088
C17-H36,1.088
C17-H37,1.089
C20-H38,1.079
C24-H39,1.087
C24-H40,1.087
C24-H41,1.085

angle,value (degrees)
C1-C2-C3,178.0
C2-C3-N4,110.6
C2-C3-O11,106.4
N4-C3-O11,111.4
C3-N4-C5,123.3
N4-C5-O6,122.7
N4-C5-C7,115.3
O6-C5-C7,122.0
C5-C7-N8,117.3
C5-C7-C9,116.0
N8-C7-C9,57.7
C7-N8-C9,61.8
N8-C9-O10,122.2
N8-C9-C7,60.5